**Deprotonation enthalpies of CC(=O)NCC(=O)C=CCc1ccccc1 (computed, gas phase, 298.15 K, ±0.03 eV)**

{"ion_formed": "CC(=O)N[CH-]C(=O)C=CCc1ccccc1", "atom": "C", "deprotonation_enthalpy_ev": 14.966}
{"ion_formed": "CC(=O)[N-]CC(=O)C=CCc1ccccc1", "atom": "N", "deprotonation_enthalpy_ev": 15.296}
{"ion_formed": "[CH2-]C(=O)NCC(=O)C=CCc1ccccc1", "atom": "C", "deprotonation_enthalpy_ev": 16.023}